Electron affinities of radicals, calculated (gas phase, 298.15 K, from a machine-learned potential, ±1.8 kJ/mol):

| radical | anion | electron affinity (kJ/mol) |
| --- | --- | --- |
| CC(Br)=CC[NH] | CC(Br)=CC[NH-] | 105 |
| CC([NH])=CC(C)(C)C | CC([NH-])=CC(C)(C)C | 124 |
| CC([O])=CC1CC1 | CC([O-])=CC1CC1 | 153 |
| CC([NH])=Cc1ccccc1 | CC([NH-])=Cc1ccccc1 | 156 |
| CC([O])=CC(C)C | CC([O-])=CC(C)C | 166 |
| CC(C)=CC[O] | CC(C)=CC[O-] | 175 |
| CC(Br)=Cc1ccc([NH])cc1 | CC(Br)=Cc1ccc([NH-])cc1 | 194 |
| CC([O])=CCCO | CC([O-])=CCCO | 214 |
| CC([O])=CC=O | CC([O-])=CC=O | 277 |